## Calculated reaction enthalpies from bond strengths (isolated molecules, 298.15 K, bond dissociation enthalpies in kJ/mol, ±1.8 kJ/mol)

FCCC(F)CCl + hydrogen, [H][H] → FCCCl + CCF; broken C-C in FCCC(F)CCl 382.4, H-H in hydrogen, [H][H] 435.4; formed C-H in FCCCl 411.9, C-H in CCF 430.6; ΔH 817.8 - 842.5 = -24.7 kJ/mol

FCCC(F)F + ammonia, N → NCF + CC(F)F; broken C-C in FCCC(F)F 393.6, N-H in ammonia, N 448.6; formed C-N in NCF 401.0, C-H in CC(F)F 439.0; ΔH 842.2 - 840.0 = 2.2 kJ/mol